## Bond strengths, computed (gas phase, 298.15 K, some bonds left out, machine-learned potential, ±0.02 eV)

### CC(=O)C=C(O)C(C)=O

bond: radicals formed | bond dissociation enthalpy (eV)
C-H: CC(=O)[C]=C(O)C(C)=O + [H] | 5.102
C-O: CC(=O)[C]=CC(C)=O + [OH] | 5.075
C-C: C[C]=O + [CH]=C(O)C(C)=O | 4.490
O-H: CC(=O)C=C([O])C(C)=O + [H] | 4.164
C-H: [CH2]C(=O)C=C(O)C(C)=O + [H] | 4.158
C-H: [CH2]C(=O)C(O)=CC(C)=O + [H] | 4.134
C-C: [CH3] + CC(=O)C(O)=C[C]=O | 3.901
C-C: CC(=O)C=C(O)[C]=O + [CH3] | 3.860

### CC(=O)C=C(O)C(F)(F)F

C-O: CC(=O)C=[C]C(F)(F)F + [OH] | 5.208
C-H: CC(=O)[C]=C(O)C(F)(F)F + [H] | 5.080
C-F: CC(=O)C=C(O)[C](F)F + [F] | 5.052
C-C: C[C]=O + [CH]=C(O)C(F)(F)F | 4.651
O-H: CC(=O)C=C([O])C(F)(F)F + [H] | 4.177
C-H: [CH2]C(=O)C=C(O)C(F)(F)F + [H] | 4.165
C-C: [CH3] + O=[C]C=C(O)C(F)(F)F | 3.925

### CC(=O)C=C(O)C(F)F

C-O: CC(=O)C=[C]C(F)F + [OH] | 5.211
C-H: CC(=O)[C]=C(O)C(F)F + [H] | 5.084
C-C: C[C]=O + [CH]=C(O)C(F)F | 4.668
C-F: CC(=O)C=C(O)[CH]F + [F] | 4.589
C-H: [CH2]C(=O)C=C(O)C(F)F + [H] | 4.166
O-H: CC(=O)C=C([O])C(F)F + [H] | 4.149
C-H: CC(=O)C=C(O)[C](F)F + [H] | 4.039
C-C: [CH3] + O=[C]C=C(O)C(F)F | 3.906

### CC(=O)C=C(O)C1CC1

C-O: CC(=O)C=[C]C1CC1 + [OH] | 5.125
C-H: CC(=O)[C]=C(O)C1CC1 + [H] | 5.031
C-C: C[C]=O + [CH]=C(O)C1CC1 | 4.777
C-H: CC(=O)C=C(O)C1[CH]C1 + [H] | 4.708
C-H: [CH2]C(=O)C=C(O)C1CC1 + [H] | 4.155
O-H: CC(=O)C=C([O])C1CC1 + [H] | 4.008
C-C: [CH3] + O=[C]C=C(O)C1CC1 | 3.851

### CC(=O)C=C(O)C1CCC1

C-O: CC(=O)C=[C]C1CCC1 + [OH] | 5.201
C-H: CC(=O)[C]=C(O)C1CCC1 + [H] | 5.029
C-C: C[C]=O + [CH]=C(O)C1CCC1 | 4.732
C-H: CC(=O)C=C(O)C1[CH]CC1 + [H] | 4.369
C-H: CC(=O)C=C(O)C1C[CH]C1 + [H] | 4.346
C-H: [CH2]C(=O)C=C(O)C1CCC1 + [H] | 4.151
O-H: CC(=O)C=C([O])C1CCC1 + [H] | 4.132
C-C: [CH3] + O=[C]C=C(O)C1CCC1 | 3.843
C-H: CC(=O)C=C(O)[C]1CCC1 + [H] | 3.776

### CC(=O)C=C(O)CC#N

C-O: CC(=O)C=[C]CC#N + [OH] | 5.287
C-H: CC(=O)[C]=C(O)CC#N + [H] | 5.085
C-C: C[C]=O + [CH]=C(O)CC#N | 4.728
C-C: [CH2]C(O)=CC(C)=O + [C]#N | 4.665
O-H: CC(=O)C=C([O])CC#N + [H] | 4.182
C-H: [CH2]C(=O)C=C(O)CC#N + [H] | 4.166
C-C: [CH3] + N#CCC(O)=C[C]=O | 3.915
C-H: CC(=O)C=C(O)[CH]C#N + [H] | 3.669

### CC(=O)C=C(O)CC(=O)O

C-O: CC(=O)C=[C]CC(=O)O + [OH] | 5.124
C-H: CC(=O)[C]=C(O)CC(=O)O + [H] | 5.042
O-H: CC(=O)C=C(O)CC([O])=O + [H] | 4.766
C-O: CC(=O)C=C(O)C[C]=O + [OH] | 4.722
C-C: C[C]=O + [CH]=C(O)CC(=O)O | 4.700
C-H: [CH2]C(=O)C=C(O)CC(=O)O + [H] | 4.168
O-H: CC(=O)C=C([O])CC(=O)O + [H] | 4.032
C-C: [CH3] + O=[C]C=C(O)CC(=O)O | 3.872
C-H: CC(=O)C=C(O)[CH]C(=O)O + [H] | 3.744
C-C: [CH2]C(O)=CC(C)=O + O=[C]O | 3.418